Enthalpies of homolysis of N=C(CC=O)OCO, computed (isolated molecules, 298.15 K, from a machine-learned potential, ±1.9 kJ/mol):

bond: radicals formed; enthalpy of homolysis (kJ/mol)
C-C: N=[C]OCO + [CH2]C=O; 364
C-C: [CH2]C(=N)OCO + [CH]=O (formyl radical); 319
C-O: N=[C]CC=O + [O]CO; 411
C-O: N=C([O])CC=O + [CH2]O; 359
C-O: [CH2]OC(=N)CC=O + [OH] (hydroxyl radical); 426
N-H: [N]=C(CC=O)OCO + [H] (hydrogen atom); 424
C-H: N=C([CH]C=O)OCO + [H] (hydrogen atom); 370
C-H: N=C(C[C]=O)OCO + [H] (hydrogen atom); 376
C-H: N=C(CC=O)O[CH]O + [H] (hydrogen atom); 408
O-H: N=C(CC=O)OC[O] + [H] (hydrogen atom); 453